**Conformers, computed (isolated molecules, atoms numbered as in the SMILES, hydrogens last, from a machine-learned potential, ±0.4 kJ/mol)**

OB(O)[C@@H]1C[C@H](F)C[C@@H]1C(F)F

conformer: shape | ΔE (kJ/mol)
- 1: H13-O1-B2-O3 6°; O1-B2-O3-H14 -5°; O1-B2-C4-C5 -155°; C8-C9-C10-F11 61° | 0.0
- 2: H13-O1-B2-O3 180°; O1-B2-O3-H14 -176°; O1-B2-C4-C5 33°; C8-C9-C10-F11 62° | 3.1
- 3: H13-O1-B2-O3 1°; O1-B2-O3-H14 -1°; O1-B2-C4-C5 170°; C8-C9-C10-F11 -68° | 5.0
- 4: H13-O1-B2-O3 177°; O1-B2-O3-H14 178°; O1-B2-C4-C5 -170°; C8-C9-C10-F11 66° | 8.1
- 5: H13-O1-B2-O3 178°; O1-B2-O3-H14 172°; O1-B2-C4-C5 -11°; C8-C9-C10-F11 62° | 8.4

OB(O)[C@@H]1C[C@@H](Nc2nnc[nH]2)CC[C@@H]1Cl

- 1: H17-O1-B2-O3 176°; O1-B2-O3-H18 -3°; O1-B2-C4-C5 99°; C5-C6-N7-C8 -75°; C6-N7-C8-N9 0°; B2 on C4 equatorial; N7 on C6 axial; Cl16 on C15 axial | 0.0
- 2: H17-O1-B2-O3 3°; O1-B2-O3-H18 -178°; O1-B2-C4-C5 -24°; C5-C6-N7-C8 59°; C6-N7-C8-N9 -100°; B2 on C4 axial; N7 on C6 equatorial; Cl16 on C15 equatorial | 3.2
- 3: H17-O1-B2-O3 3°; O1-B2-O3-H18 -176°; O1-B2-C4-C5 -179°; C5-C6-N7-C8 -94°; C6-N7-C8-N9 -147°; B2 on C4 equatorial; N7 on C6 axial; Cl16 on C15 axial | 9.3
- 4: H17-O1-B2-O3 176°; O1-B2-O3-H18 177°; O1-B2-C4-C5 100°; C5-C6-N7-C8 -165°; C6-N7-C8-N9 -2°; B2 on C4 equatorial; N7 on C6 axial; Cl16 on C15 axial | 13.4
- 5: H17-O1-B2-O3 -2°; O1-B2-O3-H18 4°; O1-B2-C4-C5 -4°; C5-C6-N7-C8 -167°; C6-N7-C8-N9 11°; B2 on C4 equatorial; N7 on C6 axial; Cl16 on C15 axial | 15.6

OB(O)[C@@H]1C[C@@H](Nc2nnc[nH]2)CC[C@H]1Cl

- 1: H17-O1-B2-O3 -2°; O1-B2-O3-H18 179°; O1-B2-C4-C5 76°; C5-C6-N7-C8 -75°; C6-N7-C8-N9 6°; B2 on C4 equatorial; N7 on C6 axial; Cl16 on C15 equatorial | 0.0
- 2: H17-O1-B2-O3 -178°; O1-B2-O3-H18 180°; O1-B2-C4-C5 -16°; C5-C6-N7-C8 -163°; C6-N7-C8-N9 -5°; B2 on C4 equatorial; N7 on C6 axial; Cl16 on C15 equatorial | 11.8
- 3: H17-O1-B2-O3 -2°; O1-B2-O3-H18 178°; O1-B2-C4-C5 140°; C5-C6-N7-C8 60°; C6-N7-C8-N9 1°; B2 on C4 axial; N7 on C6 equatorial; Cl16 on C15 axial | 12.7
- 4: H17-O1-B2-O3 2°; O1-B2-O3-H18 -4°; O1-B2-C4-C5 -106°; C5-C6-N7-C8 176°; C6-N7-C8-N9 -123°; B2 on C4 equatorial; N7 on C6 axial; Cl16 on C15 equatorial | 13.0

OB(O)[C@@H]1C[C@H](Nc2nnc[nH]2)CC[C@@H]1Cl

- 1: H17-O1-B2-O3 -1°; O1-B2-O3-H18 3°; O1-B2-C4-C5 -3°; C5-C6-N7-C8 178°; C6-N7-C8-N9 130°; B2 on C4 equatorial; N7 on C6 equatorial; Cl16 on C15 axial | 0.0
- 2: H17-O1-B2-O3 -178°; O1-B2-O3-H18 -179°; O1-B2-C4-C5 4°; C5-C6-N7-C8 163°; C6-N7-C8-N9 -10°; B2 on C4 equatorial; N7 on C6 equatorial; Cl16 on C15 axial | 0.7
- 3: H17-O1-B2-O3 -173°; O1-B2-O3-H18 -177°; O1-B2-C4-C5 30°; C5-C6-N7-C8 164°; C6-N7-C8-N9 -9°; B2 on C4 equatorial; N7 on C6 equatorial; Cl16 on C15 axial | 1.9
- 4: H17-O1-B2-O3 174°; O1-B2-O3-H18 179°; O1-B2-C4-C5 107°; C5-C6-N7-C8 177°; C6-N7-C8-N9 123°; B2 on C4 equatorial; N7 on C6 equatorial; Cl16 on C15 axial | 2.0
- 5: H17-O1-B2-O3 3°; O1-B2-O3-H18 -1°; O1-B2-C4-C5 178°; C5-C6-N7-C8 -76°; C6-N7-C8-N9 -114°; B2 on C4 equatorial; N7 on C6 equatorial; Cl16 on C15 axial | 2.5

OB(O)[C@H]1C[C@@H](Oc2nccc(C(F)(F)F)n2)C1

- 1: H19-O1-B2-O3 179°; O1-B2-O3-H20 179°; O1-B2-C4-C5 -41°; C5-C6-O7-C8 174°; C6-O7-C8-N9 -175° | 0.0
- 2: H19-O1-B2-O3 -178°; O1-B2-O3-H20 2°; O1-B2-C4-C5 -151°; C5-C6-O7-C8 -75°; C6-O7-C8-N9 -7° | 1.4
- 3: H19-O1-B2-O3 1°; O1-B2-O3-H20 -1°; O1-B2-C4-C5 -33°; C5-C6-O7-C8 179°; C6-O7-C8-N9 180° | 3.6
- 4: H19-O1-B2-O3 2°; O1-B2-O3-H20 -2°; O1-B2-C4-C5 52°; C5-C6-O7-C8 171°; C6-O7-C8-N9 -174° | 9.2
- 5: H19-O1-B2-O3 2°; O1-B2-O3-H20 -4°; O1-B2-C4-C5 53°; C5-C6-O7-C8 167°; C6-O7-C8-N9 11° | 9.5

OB(O)[C@@H]1C[C@@H](SC[C@@H](Sc2ncc[nH]2)C(F)(F)F)CCN1

- 1: H23-O1-B2-O3 -178°; O1-B2-O3-H24 -1°; O1-B2-C4-C5 -31°; C5-C6-S7-C8 -169°; C6-S7-C8-C9 -96°; B2 on C4 axial; S7 on C6 equatorial | 0.0
- 2: H23-O1-B2-O3 178°; O1-B2-O3-H24 1°; O1-B2-C4-C5 147°; C5-C6-S7-C8 54°; C6-S7-C8-C9 -89°; B2 on C4 axial; S7 on C6 equatorial | 8.7
- 3: H23-O1-B2-O3 -1°; O1-B2-O3-H24 2°; O1-B2-C4-C5 155°; C5-C6-S7-C8 72°; C6-S7-C8-C9 -163°; B2 on C4 axial; S7 on C6 equatorial | 17.8
- 4: H23-O1-B2-O3 0°; O1-B2-O3-H24 2°; O1-B2-C4-C5 155°; C5-C6-S7-C8 96°; C6-S7-C8-C9 -72°; B2 on C4 axial; S7 on C6 equatorial | 20.7
- 5: H23-O1-B2-O3 0°; O1-B2-O3-H24 2°; O1-B2-C4-C5 156°; C5-C6-S7-C8 71°; C6-S7-C8-C9 -154°; B2 on C4 axial; S7 on C6 equatorial | 21.6